Calculated positions (nm) and forces (kJ/mol/nm, ±9), distorted molecules. Atoms in the order of the SMILES, hydrogens last

**C[S@@](=O)CC(=O)NCC(C)(C)C**

Energy above the relaxed shape: 820.5 kJ/mol

C1: at (-0.2379, -0.1732, 0.2689); force (-1442, 5468, -58)
S2: at (-0.0804, -0.1308, 0.3305); force (2895, -1527, -1486)
O3: at (0.0173, -0.2259, 0.2409); force (-2285, 2693, 2064)
C4: at (-0.0686, 0.0506, 0.2760); force (2410, -3283, -3212)
C5: at (-0.0953, 0.0722, 0.1238); force (15223, -13416, 7109)
O6: at (-0.1707, 0.1316, 0.0806); force (-13416, 11065, -7595)
N7: at (0.0011, -0.0168, 0.0447); force (-2875, 2152, 3077)
C8: at (-0.0393, -0.0346, -0.0868); force (3434, 763, -3231)
C9: at (0.0766, 0.0344, -0.1696); force (4463, 1276, 13882)
C10: at (0.1138, 0.1789, -0.1118); force (-4093, 1299, -12137)
C11: at (0.0635, 0.0349, -0.2930); force (-3150, -349, -19665)
C12: at (0.2118, -0.0304, -0.1395); force (2939, -2307, 755)
H13: at (-0.2610, -0.2668, 0.2904); force (-861, -3931, 1135)
H14: at (-0.3205, -0.0982, 0.3015); force (1363, -1258, 96)
H15: at (-0.2370, -0.1571, 0.1656); force (262, -127, -1744)
H16: at (0.0319, 0.0762, 0.3017); force (586, 191, 182)
H17: at (-0.1356, 0.1041, 0.3238); force (-3134, 2323, 2722)
H18: at (0.0273, -0.1006, 0.0928); force (126, -518, 681)
H19: at (-0.0125, -0.1368, -0.1236); force (-1757, 305, 414)
H20: at (-0.1208, 0.0289, -0.1243); force (-712, -1127, 591)
H21: at (0.0026, 0.2371, -0.1461); force (2845, -860, 939)
H22: at (0.1148, 0.1911, -0.0187); force (1177, 783, 7218)
H23: at (0.1922, 0.2282, -0.1963); force (-1723, -1152, 2999)
H24: at (0.0389, -0.0745, -0.3510); force (1299, 2133, 1710)
H25: at (0.1433, 0.0928, -0.3690); force (-1247, -1725, 2220)
H26: at (-0.0275, 0.0814, -0.3477); force (525, 21, 1634)
H27: at (0.2185, -0.1442, -0.1573); force (-451, 1370, -98)
H28: at (0.2996, 0.0124, -0.2037); force (-1736, -501, 985)
H29: at (0.2472, -0.0233, -0.0314); force (-667, 241, -1184)

**Cc1ccc(C2=C[C@@H](C(F)(F)F)C2)cc1**

Energy above the relaxed shape: 58.0 kJ/mol

C1: at (0.0586, 0.4113, 0.1996); force (520, -1639, 3272)
C2: at (0.0409, 0.2745, 0.1428); force (258, -585, -252)
C3: at (0.1493, 0.2054, 0.0822); force (-3652, -959, -11)
C4: at (0.1220, 0.0808, 0.0220); force (2686, 702, 16)
C5: at (0.0024, 0.0167, 0.0265); force (-2163, 1894, 1519)
C6: at (-0.0195, -0.1091, -0.0289); force (30, -3519, -1544)
C7: at (-0.1199, -0.2019, -0.0391); force (-635, 1747, 660)
C8: at (-0.0386, -0.3019, -0.1124); force (-487, -1342, -305)
C9: at (-0.0839, -0.3411, -0.2509); force (106, 1680, -463)
F10: at (-0.1035, -0.2312, -0.3306); force (192, -474, 466)
F11: at (-0.1966, -0.4075, -0.2523); force (-1120, -514, 342)
F12: at (0.0046, -0.4168, -0.3125); force (875, -414, -308)
C13: at (0.0778, -0.2041, -0.1051); force (-634, 1054, 595)
C14: at (-0.1043, 0.0830, 0.0930); force (608, 1547, 470)
C15: at (-0.0853, 0.2126, 0.1506); force (528, -1831, -1039)
H16: at (-0.0064, 0.4249, 0.2912); force (512, -99, -1026)
H17: at (0.0384, 0.4866, 0.1336); force (-533, 1853, -1755)
H18: at (0.1614, 0.4221, 0.2370); force (-208, 132, -240)
H19: at (0.2427, 0.2483, 0.0760); force (1777, 779, -84)
H20: at (0.2061, 0.0300, -0.0262); force (-258, 121, 69)
H21: at (-0.2252, -0.1960, -0.0072); force (583, -336, -209)
H22: at (-0.0243, -0.3983, -0.0606); force (106, 371, -47)
H23: at (0.1583, -0.2411, -0.0471); force (874, -246, 509)
H24: at (0.1128, -0.1640, -0.1977); force (208, 86, -671)
H25: at (-0.2015, 0.0367, 0.0984); force (-112, -104, 40)
H26: at (-0.1672, 0.2610, 0.2014); force (-66, 94, -5)